# Calculated isomers (gas phase, 298.15 K, machine-learned potential, ±1.7 kJ/mol)

## C8H15NOS

isomer	relative enthalpy (kJ/mol)
OC[C@H]1C[C@@H]2SCC[C@@H]2CN1	0
C[C@H]1N[C@H]2COCC[C@@H]2CS1	24

## C15H10FN5O

isomer	relative enthalpy (kJ/mol)
Fc1nnc(/C=C/c2cccc(/N=N/c3ccncc3)c2)o1	0
Fc1nnc(/C=C\c2cccc(/N=N/c3ccncc3)c2)o1	18